Bond dissociation enthalpies, computed (isolated molecules, 298.15 K, ±0.02 eV):

CSC(CO)NC(=O)c1ccccc1

bond: radicals formed; bond dissociation enthalpy (eV)
- C-S: C[S] + O=C(N[CH]CO)c1ccccc1; 2.935
- C-S: [CH3] + O=C(NC([S])CO)c1ccccc1; 3.289
- C-C: CS[CH]NC(=O)c1ccccc1 + [CH2]O; 3.487
- C-N: CS[CH]CO + [NH]C(=O)c1ccccc1; 3.929
- C-H: CS[C](CO)NC(=O)c1ccccc1 + [H]; 3.929
- C-H: CSC([CH]O)NC(=O)c1ccccc1 + [H]; 4.104
- C-O: [CH2]C(NC(=O)c1ccccc1)SC + [OH]; 4.174
- C-H: [CH2]SC(CO)NC(=O)c1ccccc1 + [H]; 4.180
- C-N: CSC([NH])CO + O=[C]c1ccccc1; 4.192
- C-C: CSC(CO)N[C]=O + [c]1ccccc1; 4.418
- O-H: CSC(C[O])NC(=O)c1ccccc1 + [H]; 4.630
- N-H: CSC(CO)[N]C(=O)c1ccccc1 + [H]; 4.649
- C-H: CSC(CO)NC(=O)c1[c]cccc1 + [H]; 4.811
- C-H: CSC(CO)NC(=O)c1cc[c]cc1 + [H]; 4.895
- C-H: CSC(CO)NC(=O)c1c[c]ccc1 + [H]; 4.897

CCCC1CC1

- C-C: [CH2]C + [CH2]C1CC1; 3.720
- C-C: [CH3] + [CH2]CC1CC1; 3.877
- C-H: CC[CH]C1CC1 + [H]; 4.216
- C-C: [CH2]CC + [CH]1CC1; 4.257
- C-H: C[CH]CC1CC1 + [H]; 4.282
- C-H: [CH2]CCC1CC1 + [H]; 4.395
- C-H: CCC[C]1CC1 + [H]; 4.602
- C-H: CCCC1[CH]C1 + [H]; 4.712

CNS(=O)(=O)c1cccc(C=O)c1

- N-S: C[NH] + O=Cc1cccc([S](=O)=O)c1; 3.229
- C-S: CN[S](=O)=O + O=Cc1c[c]ccc1; 3.638
- C-H: CNS(=O)(=O)c1cccc([C]=O)c1 + [H]; 3.952
- C-N: [CH3] + [NH]S(=O)(=O)c1cccc(C=O)c1; 3.953
- C-H: [CH2]NS(=O)(=O)c1cccc(C=O)c1 + [H]; 4.142
- C-C: CNS(=O)(=O)c1c[c]ccc1 + [CH]=O; 4.257
- N-H: C[N]S(=O)(=O)c1cccc(C=O)c1 + [H]; 4.360
- C-H: CNS(=O)(=O)c1c[c]cc(C=O)c1 + [H]; 4.923
- C-H: CNS(=O)(=O)c1cc[c]c(C=O)c1 + [H]; 4.936
- C-H: CNS(=O)(=O)c1[c]ccc(C=O)c1 + [H]; 4.945
- C-H: CNS(=O)(=O)c1[c]c(C=O)ccc1 + [H]; 4.969

FC(F)(F)c1ccc(CN=Cc2ccco2)cc1

- C-N: [CH2]c1ccc(C(F)(F)F)cc1 + [N]=Cc1ccco1; 2.820
- C-H: FC(F)(F)c1ccc([CH]N=Cc2ccco2)cc1 + [H]; 3.145
- C-C: FC(F)(F)c1cc[c]cc1 + [CH2]N=Cc1ccco1; 3.675
- C-H: FC(F)(F)c1ccc(CN=[C]c2ccco2)cc1 + [H]; 4.283
- C-C: F[C](F)F + [c]1ccc(CN=Cc2ccco2)cc1; 4.819
- C-H: FC(F)(F)c1c[c]c(CN=Cc2ccco2)cc1 + [H]; 4.904
- C-H: FC(F)(F)c1[c]cc(CN=Cc2ccco2)cc1 + [H]; 4.945
- C-C: [CH]=NCc1ccc(C(F)(F)F)cc1 + [c]1ccco1; 4.964
- C-F: [F] + F[C](F)c1ccc(CN=Cc2ccco2)cc1; 5.190
- C-H: FC(F)(F)c1ccc(CN=Cc2cc[c]o2)cc1 + [H]; 5.201
- C-H: FC(F)(F)c1ccc(CN=Cc2c[c]co2)cc1 + [H]; 5.206
- C-H: FC(F)(F)c1ccc(CN=Cc2[c]cco2)cc1 + [H]; 5.244

O=Cc1cc([N+](=O)[O-])no1

- C-N: O=Cc1c[c]no1 + O=[N+][O-]; 2.941
- C-H: O=[C]c1cc([N+](=O)[O-])no1 + [H]; 4.029
- C-C: [CH]=O + O=[N+]([O-])c1c[c]on1; 4.411
- C-H: O=Cc1[c]c([N+](=O)[O-])no1 + [H]; 5.420

OB(O)C1CCSC1

- C-H: OB(O)[C]1CCSC1 + [H]; 3.891
- C-H: OB(O)C1C[CH]SC1 + [H]; 3.937
- C-H: OB(O)C1[CH]SCC1 + [H]; 4.024
- C-H: OB(O)C1[CH]CSC1 + [H]; 4.243
- C-B: O[B]O + [CH]1CCSC1; 4.299
- O-H: [O]B(O)C1CCSC1 + [H]; 4.915
- B-O: [OH] + O[B]C1CCSC1; 6.429